## Molecules in contact, calculated (isolated molecules, best geometry found, against the relaxed molecules far apart, from a machine-learned potential, ±0.1 kcal/mol)

| pair | energy gained on contact (kcal/mol) |
| --- | --- |
| COCCCBr with Nc1ccccc1 (aniline) | 6.5 |